## Reaction thermochemistry, computed (isolated molecules, 298.15 K, ±2 kJ/mol)

reaction,ΔH (kJ/mol)
COCCCCN + ClCl -> COCCC(Cl)CN + Cl,-139
COCCCCN + C -> CCCCN + COC,24
COCCCCN + C -> CCCCOC + CN,18
COCCCCN + ClCl -> COCC(Cl)CCN + Cl,-127
CP(C)C(CN)CC#N + ClCl -> CP(C)C(Cl)(CN)CC#N + Cl,-130
CP(C)C(CN)CC#N + O -> CP(C)C(CN)CC(N)=O,-76
CP(C)C(CN)CC#N + ClCl -> CP(CCl)C(CN)CC#N + Cl,-111
CP(C)C(CN)CC#N + C -> C#N + CCC(CN)P(C)C,46
CS(=O)C(CN)CCF + C -> CCN + CS(=O)CCCF,21
CS(=O)C(CN)CCF + ClCl -> CS(=O)C(CN)CC(F)Cl + Cl,-127
CS(=O)C(CN)CCF + C -> CCCF + CS(=O)CCN,18
CS(=O)C(CN)CCF + ClCl -> CS(=O)C(Cl)(CN)CCF + Cl,-118
CSCC(CN)[N+](=O)[O-] + C -> CC(CN)[N+](=O)[O-] + CSC,10
CSCC(CN)[N+](=O)[O-] + 3 [H][H] -> CSCC(N)CN + 2 O,-435
CSCC(CN)[N+](=O)[O-] + OO -> CS(=O)CC(CN)[N+](=O)[O-] + O,-214
CSCC(CN)[N+](=O)[O-] + C -> CN + CSCC(C)[N+](=O)[O-],21
CSCC(O)CN + OO -> CS(=O)CC(O)CN + O,-225
CSCC(O)CN + C -> CCN + CSCCO,32
CSCC(O)CN -> CSCC(=O)CN + [H][H],65
CSCC(O)CN + ClCl -> NCC(O)CSCCl + Cl,-113
CSCCCN + C -> CCN + CCSC,13
CSCCCN + ClCl -> CSCCC(N)Cl + Cl,-154
CSCCCN + C -> CCCSC + CN,20
CSCCCN + ClCl -> CSCC(Cl)CN + Cl,-135
NCC(Br)CF -> NC=CCF + Br,52
NCC(Br)CF + N -> NCC(N)CF + Br,17
NCC(Br)CF + ClCl -> NCC(Br)C(F)Cl + Cl,-121
NCC(Br)CF + C -> CCN + FCCBr,31
NCC(CCF)[N+](=O)[O-] + 3 [H][H] -> NCC(N)CCF + 2 O,-431
NCC(CCF)[N+](=O)[O-] + C -> CCN + O=[N+]([O-])CCCF,25
NCC(CCF)[N+](=O)[O-] + ClCl -> NCC(CC(F)Cl)[N+](=O)[O-] + Cl,-128
NCC(CCF)[N+](=O)[O-] + ClCl -> NCC(Cl)(CCF)[N+](=O)[O-] + Cl,-111